Bridge cut from diamond, C75H84, heated, 1.5 ps at each temperature, calculated:

temperature (K),bonds left from before heating,pieces,outcome
300,100%,1,holds its shape
700,100%,1,holds its shape
1100,100%,1,holds its shape
1600,100%,1,holds its shape
2200,100%,1,holds its shape

Pyramid cut from germanium, Ge22H28, heated, 1.5 ps at each temperature:

temperature (K)  bonds left from before heating  pieces  outcome
300              100%                            1       holds its shape
700              100%                            1       holds its shape
1100             100%                            1       holds its shape
1600             100%                            1       holds its shape
2200             97%                             2       loses a piece

Pieces at the end of 2200 K: Ge22H26 and H2 (hydrogen)